Bond lengths and angles (computed, isolated molecules, atoms numbered as in the SMILES, hydrogens last)

**C#CC[C@@H](C=C)OC/C=C/[Si](C)(C)C**

bond: length (Å)
C1#C2: 1.205
C2-C3: 1.460
C3-C4: 1.527
C4-C5: 1.498
C5=C6: 1.331
C4-O7: 1.423
O7-C8: 1.422
C8-C9: 1.499
C9=C10: 1.339
C10-Si11: 1.864
Si11-C12: 1.869
Si11-C13: 1.868
Si11-C14: 1.866

angle: value (degrees)
C1-C2-C3: 178.8
C2-C3-C4: 112.4
C3-C4-C5: 112.2
C3-C4-O7: 104.7
C5-C4-O7: 111.3
C4-C5-C6: 123.6
C4-O7-C8: 113.6
O7-C8-C9: 112.2
C8-C9-C10: 124.3
C9-C10-Si11: 124.6
C10-Si11-C12: 108.6
C10-Si11-C13: 109.2
C10-Si11-C14: 109.3
C12-Si11-C13: 109.3

**C#CC[C@@H](C=C)OC/C=C\c1ccc(Cl)cc1**

bond: length (Å)
C1#C2: 1.205
C2-C3: 1.460
C3-C4: 1.529
C4-C5: 1.504
C5=C6: 1.331
C4-O7: 1.412
O7-C8: 1.421
C8-C9: 1.499
C9=C10: 1.340
C10-C11: 1.470
C11:C12: 1.398
C12:C13: 1.390
C13:C14: 1.387
C14-Cl15: 1.731
C14:C16: 1.389
C16:C17: 1.387
C17:C11: 1.399

angle: value (degrees)
C1-C2-C3: 178.7
C2-C3-C4: 112.3
C3-C4-C5: 110.6
C3-C4-O7: 106.9
C5-C4-O7: 112.5
C4-C5-C6: 124.3
C4-O7-C8: 113.1
O7-C8-C9: 110.6
C8-C9-C10: 127.2
C9-C10-C11: 127.0
C10-C11-C12: 122.7
C10-C11-C17: 119.2
C12-C11-C17: 118.1
C11-C12-C13: 121.2